**Calculated conformers of CC(C)(C)CC(=O)/C=C/CBr (gas phase, atoms numbered as in the SMILES, hydrogens last, ±0.1 kcal/mol)**

conformer: shape | relative energy (kcal/mol)
- 1: C1-C2-C5-C6 -59°; C2-C5-C6-O7 -81°; C5-C6-C8-C9 5°; C8-C9-C10-Br11 114° | 0.00
- 2: C1-C2-C5-C6 62°; C2-C5-C6-O7 -1°; C5-C6-C8-C9 1°; C8-C9-C10-Br11 116° | 0.20
- 3: C1-C2-C5-C6 62°; C2-C5-C6-O7 -89°; C5-C6-C8-C9 -176°; C8-C9-C10-Br11 -113° | 0.25
- 4: C1-C2-C5-C6 63°; C2-C5-C6-O7 -79°; C5-C6-C8-C9 -2°; C8-C9-C10-Br11 -119° | 0.26
- 5: C1-C2-C5-C6 -61°; C2-C5-C6-O7 -1°; C5-C6-C8-C9 -177°; C8-C9-C10-Br11 -114° | 0.29